Reaction energies (calculated, gas phase, 298.15 K, machine-learned potential, ±0.8 kcal/mol)

reaction	heat of reaction (kcal/mol)	Gibbs energy of reaction (kcal/mol)
CCc1ccc(OC(C)=O)cn1 + O[N+](=O)[O-] (nitric acid) ⇌ CCc1cc([N+](=O)[O-])c(OC(C)=O)cn1 + O (water)	-25.3	-23.3
CCc1ccc(OC(C)=O)cn1 + O (water) ⇌ CC(=O)O (acetic acid) + CCc1ccc(O)cn1	-1.9	-3.2
CCc1ccc(OC(C)=O)nc1 + ClCl (chlorine) ⇌ CCc1cnc(OC(C)=O)c(Cl)c1 + Cl (hydrogen chloride)	-27.9	-27.1
CCc1ccc(OC(C)=O)nc1 + ClCl (chlorine) ⇌ CC(=O)Oc1ccc(C(C)Cl)cn1 + Cl (hydrogen chloride)	-29.8	-28.9
CCc1ccc(OC)nc1 + ClCl (chlorine) ⇌ CCc1ccc(OC)nc1Cl + Cl (hydrogen chloride)	-31.4	-30.7
CCc1ccc(OC)nc1 + ClCl (chlorine) ⇌ CCc1ccc(OCCl)nc1 + Cl (hydrogen chloride)	-29.7	-29.1
CCc1ccc(S)nc1 + ClCl (chlorine) ⇌ Sc1ccc(CCCl)cn1 + Cl (hydrogen chloride)	-28.4	-27.9
CCc1ccc(S)nc1 + ClCl (chlorine) ⇌ CCc1cnc(S)c(Cl)c1 + Cl (hydrogen chloride)	-28.6	-27.8
CCc1ccc(SC)cn1 + ClCl (chlorine) ⇌ CCc1cc(Cl)c(SC)cn1 + Cl (hydrogen chloride)	-28.8	-28.3
CCc1ccc(SC)cn1 + C (methane) ⇌ CC (ethane) + CSc1ccc(C)nc1	2.7	1.4
CCc1ccc(SC)nc1 + O[N+](=O)[O-] (nitric acid) ⇌ CCc1cnc(SC)c([N+](=O)[O-])c1 + O (water)	-26.9	-24.8
CCc1ccc(SC)nc1 + ClCl (chlorine) ⇌ CCc1cnc(SC)c(Cl)c1 + Cl (hydrogen chloride)	-28.7	-27.9
CCc1ccc([N+](=O)[O-])nc1 + O[N+](=O)[O-] (nitric acid) ⇌ CCc1ccc([N+](=O)[O-])nc1[N+](=O)[O-] + O (water)	-24.7	-23.0
CCc1ccc([N+](=O)[O-])nc1 + O[N+](=O)[O-] (nitric acid) ⇌ CCc1cnc([N+](=O)[O-])cc1[N+](=O)[O-] + O (water)	-23.8	-21.9
CN(C)c1ccc(-c2ccccc2)nc1 + ClCl (chlorine) ⇌ CN(CCl)c1ccc(-c2ccccc2)nc1 + Cl (hydrogen chloride)	-33.0	-32.3
CN(C)c1ccc(-c2ccccc2)nc1 + ClCl (chlorine) ⇌ CN(C)c1cnc(-c2ccccc2)cc1Cl + Cl (hydrogen chloride)	-27.7	-26.5
CN(C)c1ccc(Br)cn1 + ClCl (chlorine) ⇌ CN(C)c1cc(Cl)c(Br)cn1 + Cl (hydrogen chloride)	-28.0	-27.4
CN(C)c1ccc(Br)cn1 + O[N+](=O)[O-] (nitric acid) ⇌ CN(C)c1ccc(Br)c([N+](=O)[O-])n1 + O (water)	-25.1	-24.2
CN(C)c1ccc(Br)nc1 + ClCl (chlorine) ⇌ CN(CCl)c1ccc(Br)nc1 + Cl (hydrogen chloride)	-32.6	-31.8
CN(C)c1ccc(Br)nc1 + O[N+](=O)[O-] (nitric acid) ⇌ CN(C)c1cnc(Br)cc1[N+](=O)[O-] + O (water)	-21.4	-19.9
CN(C)c1ccc(C(F)(F)F)cn1 + C (methane) ⇌ Cc1ccc(N(C)C)nc1 + FC(F)F (fluoroform)	6.4	4.4
CN(C)c1ccc(C(F)(F)F)cn1 + ClCl (chlorine) ⇌ CN(C)c1ncc(C(F)(F)F)cc1Cl + Cl (hydrogen chloride)	-23.8	-22.5
CN(C)c1ccc(C(F)(F)F)nc1 + ClCl (chlorine) ⇌ CN(C)c1cnc(C(F)(F)F)c(Cl)c1 + Cl (hydrogen chloride)	-25.3	-24.7